## Proton affinities, computed (isolated molecules, 298.15 K, ±2 kJ/mol)

### Sc1cccc(C=CCCc2ccccc2)c1

ion formed,atom,proton affinity (kJ/mol)
[SH2+]c1cccc(C=CCCc2ccccc2)c1,S,804

### O=C=C(CC1CCC1)c1ccco1

ion formed,atom,proton affinity (kJ/mol)
[OH+]=C=C(CC1CCC1)c1ccco1,O,725

### C#CC1CCCCC1C(C)=O

ion formed,atom,proton affinity (kJ/mol)
C#CC1CCCCC1C(C)=[OH+],O,850

### COc1cccc(NC(=O)CCN)c1

ion formed,atom,proton affinity (kJ/mol)
COc1cccc(NC(=O)CC[NH3+])c1,N,963
COc1cccc(NC(=[OH+])CCN)c1,O,958